Computed heats of reaction (gas phase, 298.15 K, ±0.5 to 1 kcal/mol)

reaction	ΔH (kcal/mol)
CNCc1n[nH]c([N+](=O)[O-])n1 + water, O -> CNCc1nc[nH]n1 + nitric acid, O[N+](=O)[O-]	22.4
CNC(Cl)c1nc[nH]n1 + hydrogen chloride, Cl -> CNCc1nc[nH]n1 + chlorine, ClCl	33.3
ClCNCc1nc[nH]n1 + hydrogen chloride, Cl -> CNCc1nc[nH]n1 + chlorine, ClCl	34.1
CCC(=O)OC + CCC(N)=O -> COC(=O)CCCC(N)=O + methane, C	-4.7
acetamide, CC(N)=O + CCCC(=O)OC -> COC(=O)CCCC(N)=O + methane, C	-4.8
methanol, CO + NC(=O)CCCC(=O)O -> COC(=O)CCCC(N)=O + water, O	-5.6
COC(=O)CC(Cl)CC(N)=O + hydrogen chloride, Cl -> COC(=O)CCCC(N)=O + chlorine, ClCl	28.7
acetic acid, CC(=O)O + CC(=O)Oc1cc(O)oc1N(C)C -> CC(=O)Oc1cc(OC(C)=O)c(N(C)C)o1 + water, O	1.3
acetic acid, CC(=O)O + CC(=O)Oc1cc(O)c(N(C)C)o1 -> CC(=O)Oc1cc(OC(C)=O)c(N(C)C)o1 + water, O	2.0
CC(=O)Oc1oc(N(C)C)c(OC(C)=O)c1[N+](=O)[O-] + water, O -> CC(=O)Oc1cc(OC(C)=O)c(N(C)C)o1 + nitric acid, O[N+](=O)[O-]	25.4
ethane, CC + CC(=O)Oc1cc(OC=O)oc1N(C)C -> CC(=O)Oc1cc(OC(C)=O)c(N(C)C)o1 + methane, C	-10.4
ClC1CC(Cl)N(Br)C1 + hydrogen chloride, Cl -> ClC1CCN(Br)C1 + chlorine, ClCl	32.2
BrN1C=CCC1 + hydrogen chloride, Cl -> ClC1CCN(Br)C1	-11.6
ClC1CCN(Br)C1Cl + hydrogen chloride, Cl -> ClC1CCN(Br)C1 + chlorine, ClCl	31.9
OC1CCN(Br)C1 + hydrogen chloride, Cl -> ClC1CCN(Br)C1 + water, O	-3.5